**Computed tautomeric equilibria (gas phase, 298.15 K, machine-learned potential, ±4 kJ/mol)**

tautomer A,tautomer B,ΔH (A to B) (kJ/mol),ΔG (A to B) (kJ/mol)
CC(=O)CP(C)OCCc1nnoc1C(N)=O,CC(=O)CP(C)OCCc1nnoc1C(=N)O,58.3,60.8
CC(=O)CP(C)OCCc1nnoc1C(N)=O,C=C(O)CP(C)OCCc1nnoc1C(=N)O,104.1,107.1
CC(=O)CP(C)OCCc1nnoc1C(N)=O,C=C(O)CP(C)OCCc1nnoc1C(N)=O,55.2,54.4
CC(=O)CP(C)OCCc1nnoc1C(N)=O,CC(O)=CP(C)OCCc1nnoc1C(=N)O,97.9,99.5
CC(=O)CS(=O)(=O)C(O)Oc1ncc(O)c(S(C)(=O)=O)c1NO,CC(O)=CS(=O)(=O)C(O)OC1=NCC(=O)C(S(C)(=O)=O)C1=NO,72.6,66.7
CC(=O)CS(=O)(=O)C(O)Oc1ncc(O)c(S(C)(=O)=O)c1NO,CC(O)=CS(=O)(=O)C(O)OC1=NCC(=O)C(S(C)(=O)=O)C1N=O,127.6,119.1
CC(=O)CS(=O)(=O)C(O)Oc1ncc(O)c(S(C)(=O)=O)c1NO,C=C(O)CS(=O)(=O)C(O)OC1=NC=C(O)C(S(C)(=O)=O)C1=NO,111.4,108.4
CC(=O)CS(=O)(=O)C(O)Oc1ncc(O)c(S(C)(=O)=O)c1NO,C=C(O)CS(=O)(=O)C(O)OC1=C(NO)C(S(C)(=O)=O)C(=O)C=N1,145.9,140.7